Computed electron affinities of radicals (gas phase, 298.15 K, from a machine-learned potential, ±2 kJ/mol)

radical	anion	electron affinity (kJ/mol)
CC(C)(C)C1CCN(C[O])C1	CC(C)(C)C1CCN(C[O-])C1	204.5
[CH2]S(=O)(=O)N1CCC(C(C)(C)C)C1	[CH2-]S(=O)(=O)N1CCC(C(C)(C)C)C1	215.2